Bond lengths and angles of CC(=O)NCSCC#N, computed (gas phase, atoms numbered as in the SMILES, hydrogens last):

bond: length (Å)
- C1-C2: 1.503
- C2=O3: 1.219
- C2-N4: 1.370
- N4-C5: 1.433
- C5-S6: 1.818
- S6-C7: 1.813
- C7-C8: 1.461
- C8#N9: 1.156

angle: value (degrees)
- C1-C2-O3: 123.1
- C1-C2-N4: 115.2
- O3-C2-N4: 121.7
- C2-N4-C5: 120.8
- N4-C5-S6: 115.4
- C5-S6-C7: 99.7
- S6-C7-C8: 112.6
- C7-C8-N9: 179.0